# Tautomers, computed (gas phase, 298.15 K, machine-learned potential, ±0.6 kcal/mol)

| tautomer A | tautomer B | ΔH (A to B) (kcal/mol) | ΔG (A to B) (kcal/mol) |
| --- | --- | --- | --- |
| C=C(O)OCN(C)C(O)=CC(C)(C)C | CC(=O)OCN(C)C(=O)CC(C)(C)C | -50.3 | -51.8 |
| CC(=O)OCN(C)C(O)=CC(C)(C)C | CC(=O)OCN(C)C(=O)CC(C)(C)C | -20.8 | -21.8 |
| C=C(O)OCN(C)C(=O)CC(C)(C)C | CC(=O)OCN(C)C(=O)CC(C)(C)C | -25.3 | -26.5 |